**Conformers of C=CCN/C=C/c1ccc(C(F)(F)F)cc1, calculated (gas phase, atoms numbered as in the SMILES, hydrogens last, ±0.1 kcal/mol)**

| conformer | shape | energy above the lowest (kcal/mol) |
| --- | --- | --- |
| 1 | C1-C2-C3-N4 -120°; C2-C3-N4-C5 -179°; C3-N4-C5-C6 10°; C5-C6-C7-C8 162°; C9-C10-C11-F12 -157° | 0.00 |
| 2 | C1-C2-C3-N4 1°; C2-C3-N4-C5 76°; C3-N4-C5-C6 3°; C5-C6-C7-C8 158°; C9-C10-C11-F12 86° | 0.37 |
| 3 | C1-C2-C3-N4 -13°; C2-C3-N4-C5 179°; C3-N4-C5-C6 -11°; C5-C6-C7-C8 -161°; C9-C10-C11-F12 156° | 0.56 |
| 4 | C1-C2-C3-N4 126°; C2-C3-N4-C5 74°; C3-N4-C5-C6 10°; C5-C6-C7-C8 159°; C9-C10-C11-F12 88° | 0.68 |
| 5 | C1-C2-C3-N4 134°; C2-C3-N4-C5 -80°; C3-N4-C5-C6 13°; C5-C6-C7-C8 178°; C9-C10-C11-F12 40° | 0.81 |